**Computed isomers (isolated molecules, 298.15 K)**

C12H18 (±2 kJ/mol)

isomer	enthalpy above the lowest of these (kJ/mol)
C=CC[C@@H]1C=CCC[C@H]1C1CC1	0
C#C[C@@H]1C=CCC[C@@H]1C(C)(C)C	21

C6H8ClNO (±0.8 kJ/mol)

isomer	enthalpy above the lowest of these (kJ/mol)
N#C[C@@H](CCl)C[C@H]1CO1	0
N#C[C@@H](CCl)C[C@@H]1CO1	0

C6H15N3O (±0.8 kJ/mol)

isomer	enthalpy above the lowest of these (kJ/mol)
CO/C(CCN)=N/CCN	0
CO/C(CCN)=N\CCN	10

C6H12O2S (±0.8 kJ/mol)

isomer	enthalpy above the lowest of these (kJ/mol)
CS[C@@H]1CCC[C@@H](O)O1	0
CS[C@@H]1CCC[C@H](O)O1	2